# Computed reaction thermochemistry (gas phase, 298.15 K, ±0.02 eV)

| reaction | ΔH (eV) | Gibbs energy of reaction (eV) | log10 K |
| --- | --- | --- | --- |
| Cc1nnn[nH]1 + ClCl → ClCc1nnn[nH]1 + Cl | -1.054 | -1.021 | 17.3 |